Computed deprotonation enthalpies (isolated molecules, 298.15 K, from a machine-learned potential, ±2 kJ/mol)

NCC(O)C(=O)OCS

ion formed         atom  deprotonation enthalpy (kJ/mol)
NCC(O)C(=O)OC[S-]  S     1407
NC[C-](O)C(=O)OCS  C     1519
NCC([O-])C(=O)OCS  O     1521

C=CCC(O)C=CCN

ion formed        atom  deprotonation enthalpy (kJ/mol)
C=CCC([O-])C=CCN  O     1539

O=C(CS)NCS

ion formed      atom  deprotonation enthalpy (kJ/mol)
O=C(C[S-])NCS   S     1409
O=C(CS)NC[S-]   S     1417
O=C(CS)[N-]CS   N     1440
O=C([CH-]S)NCS  C     1487

O=[N+]([O-])CC=NCCl

ion formed               atom  deprotonation enthalpy (kJ/mol)
O=[N+]([O-])[CH-]C=NCCl  C     1364

CCC1CCC(C#N)C1

ion formed         atom  deprotonation enthalpy (kJ/mol)
CCC1CC[C-](C#N)C1  C     1572

NCc1ncns1

ion formed     atom  deprotonation enthalpy (kJ/mol)
[NH-]Cc1ncns1  N     1595

CNc1cccc(S)c1

ion formed        atom  deprotonation enthalpy (kJ/mol)
CNc1cccc([S-])c1  S     1430
C[N-]c1cccc(S)c1  N     1507

CC#CCC=CC(N)=O

ion formed          atom  deprotonation enthalpy (kJ/mol)
CC#CCC=CC([NH-])=O  N     1498